Deprotonation enthalpies (calculated, isolated molecules, 298.15 K, machine-learned potential, ±0.5 kcal/mol)

C#CCC(N)COC(C)=O:

ion formed	atom	deprotonation enthalpy (kcal/mol)
C#CCC(N)COC([CH2-])=O	C	366.3
[C-]#CCC(N)COC(C)=O	C	372.8
C#CCC([NH-])COC(C)=O	N	383.6

C#CCC(N)CS:

ion formed	atom	deprotonation enthalpy (kcal/mol)
C#CCC(N)C[S-]	S	346.7
[C-]#CCC(N)CS	C	372.7

C#CCC(N)CSC:

ion formed	atom	deprotonation enthalpy (kcal/mol)
[C-]#CCC(N)CSC	C	372.0
C#CCC([NH-])CSC	N	382.9

C#CCC(N)C[N+](=O)[O-]:

ion formed	atom	deprotonation enthalpy (kcal/mol)
C#CCC(N)[CH-][N+](=O)[O-]	C	348.6
[C-]#CCC(N)C[N+](=O)[O-]	C	366.7
C#CCC([NH-])C[N+](=O)[O-]	N	374.5

C=CCC(N)CC:

ion formed	atom	deprotonation enthalpy (kcal/mol)
C=CCC([NH-])CC	N	391.9

C=CCC(N)CC(C)(C)C:

ion formed	atom	deprotonation enthalpy (kcal/mol)
C=CCC([NH-])CC(C)(C)C	N	387.4

C=CCC(N)CC(C)=O:

ion formed	atom	deprotonation enthalpy (kcal/mol)
C=CCC(N)[CH-]C(C)=O	C	362.0
C=CCC(N)CC([CH2-])=O	C	362.2
C=CCC([NH-])CC(C)=O	N	384.5

C=CCC(N)CC(C)C:

ion formed	atom	deprotonation enthalpy (kcal/mol)
C=CCC([NH-])CC(C)C	N	390.5